Calculated acidities (isolated molecules, 298.15 K, ±1.7 kJ/mol):

CS

{"ion_formed": "C[S-]", "atom": "S", "deprotonation_enthalpy_kj_per_mol": 1496}

CS(=O)CS

{"ion_formed": "CS(=O)C[S-]", "atom": "S", "deprotonation_enthalpy_kj_per_mol": 1410}
{"ion_formed": "CS(=O)[CH-]S", "atom": "C", "deprotonation_enthalpy_kj_per_mol": 1518}
{"ion_formed": "[CH2-]S(=O)CS", "atom": "C", "deprotonation_enthalpy_kj_per_mol": 1539}

CSCS

{"ion_formed": "CSC[S-]", "atom": "S", "deprotonation_enthalpy_kj_per_mol": 1452}

C[Si](C)(C)CS

{"ion_formed": "C[Si](C)(C)C[S-]", "atom": "S", "deprotonation_enthalpy_kj_per_mol": 1469}

FC(F)(F)OCS

{"ion_formed": "FC(F)(F)OC[S-]", "atom": "S", "deprotonation_enthalpy_kj_per_mol": 1417}

FCCS

{"ion_formed": "FCC[S-]", "atom": "S", "deprotonation_enthalpy_kj_per_mol": 1452}

Fc1ccc(CS)cc1

{"ion_formed": "Fc1ccc(C[S-])cc1", "atom": "S", "deprotonation_enthalpy_kj_per_mol": 1454}

N#Cc1ccc(CS)cc1

{"ion_formed": "N#Cc1ccc(C[S-])cc1", "atom": "S", "deprotonation_enthalpy_kj_per_mol": 1424}